# Reaction enthalpies from bond strengths, computed (isolated molecules, 298.15 K, bond dissociation enthalpies in kJ/mol, ±3 kJ/mol)

ClCC1CCC(Oc2ccccc2)C1 + hydrogen chloride (Cl) -> dichloromethane (ClCCl) + phenoxycyclopentane (c1ccc(OC2CCCC2)cc1); broken C-C in ClCC1CCC(Oc2ccccc2)C1 361.3, Cl-H in hydrogen chloride (Cl) 431.1; formed C-Cl in dichloromethane (ClCCl) 329.8, C-H in phenoxycyclopentane (c1ccc(OC2CCCC2)cc1) 405.1; ΔH 792.4 - 734.9 = 57.5 kJ/mol